Enthalpies of isomers of C5H10NOP, computed (gas phase, 298.15 K, ±0.18 kcal/mol)

isomer: enthalpy above the lowest of these (kcal/mol)
CP(C)/C=N/CC=O: 0.0
CP(C)/C=N\CC=O: 1.9